# Conformers of C=C(C)c1cccnc1C(=C)C (computed, gas phase, atoms numbered as in the SMILES, hydrogens last, ±0.4 kJ/mol)

{"conformer": "1", "shape": "C1-C2-C4-C5 57°; N8-C9-C10-C11 -130°", "energy_above_the_lowest_kj_per_mol": 0.00}
{"conformer": "2", "shape": "C1-C2-C4-C5 -57°; N8-C9-C10-C11 -47°", "energy_above_the_lowest_kj_per_mol": 6.19}
{"conformer": "3", "shape": "C1-C2-C4-C5 -115°; N8-C9-C10-C11 -126°", "energy_above_the_lowest_kj_per_mol": 7.08}
{"conformer": "4", "shape": "C1-C2-C4-C5 -119°; N8-C9-C10-C11 53°", "energy_above_the_lowest_kj_per_mol": 8.43}